**Computed conformers (gas phase, atoms numbered as in the SMILES, hydrogens last, ±0.4 kJ/mol)**

**Cc1cccnc1C(=O)OCOC(=O)c1cc(S(N)(=O)=O)n[nH]1**

| conformer | shape | energy above the lowest (kJ/mol) |
| --- | --- | --- |
| 1 | N6-C7-C8-O9 -152°; C7-C8-O10-C11 -178°; C8-O10-C11-O12 78°; O10-C11-O12-C13 86°; C11-O12-C13-O14 6° | 0.0 |
| 2 | N6-C7-C8-O9 -156°; C7-C8-O10-C11 -176°; C8-O10-C11-O12 77°; O10-C11-O12-C13 85°; C11-O12-C13-O14 7° | 0.2 |
| 3 | N6-C7-C8-O9 -177°; C7-C8-O10-C11 -180°; C8-O10-C11-O12 77°; O10-C11-O12-C13 89°; C11-O12-C13-O14 7° | 0.5 |
| 4 | N6-C7-C8-O9 -172°; C7-C8-O10-C11 -178°; C8-O10-C11-O12 76°; O10-C11-O12-C13 85°; C11-O12-C13-O14 7° | 3.8 |
| 5 | N6-C7-C8-O9 -165°; C7-C8-O10-C11 179°; C8-O10-C11-O12 179°; O10-C11-O12-C13 81°; C11-O12-C13-O14 5° | 5.2 |

**C/N=C(\CB(O)O)[C@@H]1CO1**

| conformer | shape | energy above the lowest (kJ/mol) |
| --- | --- | --- |
| 1 | N2-C3-C4-B5 -90°; C3-C4-B5-O6 118°; C4-B5-O6-H16 180°; C4-B5-O7-H17 1°; N2-C3-C8-C9 -145°; hydrogen bond O7-H···O10 1.91 Å | 0.0 |
| 2 | N2-C3-C4-B5 87°; C3-C4-B5-O6 41°; C4-B5-O6-H16 0°; C4-B5-O7-H17 -178°; N2-C3-C8-C9 -43°; hydrogen bond O6-H···O10 1.84 Å | 6.4 |
| 3 | N2-C3-C4-B5 82°; C3-C4-B5-O6 172°; C4-B5-O6-H16 0°; C4-B5-O7-H17 -1°; N2-C3-C8-C9 -142° | 22.1 |
| 4 | N2-C3-C4-B5 122°; C3-C4-B5-O6 143°; C4-B5-O6-H16 179°; C4-B5-O7-H17 -177°; N2-C3-C8-C9 -92° | 34.9 |